Computed proton affinities (isolated molecules, 298.15 K, from a machine-learned potential, ±0.5 kcal/mol)

CC(=O)Oc1nc(C(C)(C)C)co1:

| ion formed | atom | proton affinity (kcal/mol) |
| --- | --- | --- |
| CC(=O)Oc1[nH+]c(C(C)(C)C)co1 | N | 223.7 |

CC(=O)Oc1nc(C(C)=O)co1:

| ion formed | atom | proton affinity (kcal/mol) |
| --- | --- | --- |
| CC(=O)Oc1[nH+]c(C(C)=O)co1 | N | 216.9 |
| CC(=O)Oc1nc(C(C)=[OH+])co1 | O | 206.7 |

CC(=O)Oc1nc(C(F)(F)F)co1:

| ion formed | atom | proton affinity (kcal/mol) |
| --- | --- | --- |
| CC(=O)Oc1[nH+]c(C(F)(F)F)co1 | N | 208.3 |
| CC(=[OH+])Oc1nc(C(F)(F)F)co1 | O | 193.4 |

CC(=O)Oc1nc(C(N)=O)co1:

| ion formed | atom | proton affinity (kcal/mol) |
| --- | --- | --- |
| CC(=O)Oc1[nH+]c(C(N)=O)co1 | N | 214.7 |
| CC(=O)Oc1nc(C(N)=[OH+])co1 | O | 210.1 |

CC(=O)Oc1nc(C)co1:

| ion formed | atom | proton affinity (kcal/mol) |
| --- | --- | --- |
| CC(=O)Oc1[nH+]c(C)co1 | N | 221.6 |

CC(=O)Oc1nc(C=O)co1:

| ion formed | atom | proton affinity (kcal/mol) |
| --- | --- | --- |
| CC(=O)Oc1[nH+]c(C=O)co1 | N | 213.7 |
| CC(=O)Oc1nc(C=[OH+])co1 | O | 200.2 |
| CC(=[OH+])Oc1nc(C=O)co1 | O | 194.5 |

CC(=O)Oc1nc(CO)co1:

| ion formed | atom | proton affinity (kcal/mol) |
| --- | --- | --- |
| CC(=O)Oc1[nH+]c(CO)co1 | N | 221.2 |

CC(=O)Oc1nc(Cc2ccccc2)co1:

| ion formed | atom | proton affinity (kcal/mol) |
| --- | --- | --- |
| CC(=O)Oc1[nH+]c(Cc2ccccc2)co1 | N | 225.1 |

CC(=O)Oc1nc(Cl)co1:

| ion formed | atom | proton affinity (kcal/mol) |
| --- | --- | --- |
| CC(=O)Oc1[nH+]c(Cl)co1 | N | 212.6 |
| CC(=[OH+])Oc1nc(Cl)co1 | O | 197.3 |

CC(=O)Oc1nc(F)co1:

| ion formed | atom | proton affinity (kcal/mol) |
| --- | --- | --- |
| CC(=O)Oc1[nH+]c(F)co1 | N | 208.3 |
| CC(=[OH+])Oc1nc(F)co1 | O | 194.6 |

CC(=O)Oc1nc(N(C)C)co1:

| ion formed | atom | proton affinity (kcal/mol) |
| --- | --- | --- |
| CC(=O)Oc1[nH+]c(N(C)C)co1 | N | 222.4 |
| CC(=O)Oc1nc([NH+](C)C)co1 | N | 219.2 |

CC(=O)Oc1nc(N)co1:

| ion formed | atom | proton affinity (kcal/mol) |
| --- | --- | --- |
| CC(=O)Oc1[nH+]c(N)co1 | N | 219.7 |
| CC(=O)Oc1nc([NH3+])co1 | N | 204.9 |